Computed positions (Å), relaxed molecules. Atoms in the order of the SMILES, hydrogens last

[SiH3]c1ncccn1:

{"atoms": ["Si", "C", "N", "C", "C", "C", "N", "H", "H", "H", "H", "H", "H"],
 "positions": [[-1.991, 0.297, -1.414], [-0.461, 0.049, -0.34], [-0.471, -0.966, 0.54], [0.614, -1.105, 1.305], [1.703, -0.254, 1.207], [1.613, 0.767, 0.272], [0.542, 0.928, -0.504], [-2.847, 1.324, -0.79], [-1.572, 0.757, -2.749], [-2.729, -0.972, -1.509], [0.602, -1.923, 2.014], [2.577, -0.378, 1.829], [2.419, 1.477, 0.138]]}

Bonds of each atom but hydrogen, with their lengths:
Si1: C2 1.886, H8 1.475, H9 1.473, H10 1.471
C2: Si1 1.886, N3 1.343, N7 1.344
N3: C2 1.343, C4 1.335
C4: N3 1.335, C5 1.386, H11 1.083
C5: C4 1.386, C6 1.387, H12 1.080
C6: C5 1.387, N7 1.332, H13 1.082
N7: C2 1.344, C6 1.332

Aromatic bonds: C2:N3, C2:N7, N3:C4, C4:C5, C5:C6, C6:N7

C=CC(C=C)S/C=C/B(O)O:

{"atoms": ["C", "C", "C", "C", "C", "S", "C", "C", "B", "O", "O", "H", "H", "H", "H", "H", "H", "H", "H", "H", "H", "H"],
 "positions": [[1.507, -0.292, 1.922], [1.355, 0.716, 1.064], [0.043, 1.361, 0.774], [-0.003, 2.84, 1.038], [0.975, 3.542, 1.605], [-0.393, 1.145, -0.997], [-0.617, -0.582, -1.052], [-1.143, -1.247, -2.091], [-1.298, -2.791, -2.122], [-1.94, -3.347, -3.188], [-0.837, -3.64, -1.15], [2.472, -0.744, 2.094], [0.667, -0.682, 2.484], [2.204, 1.097, 0.509], [-0.749, 0.875, 1.348], [-0.92, 3.335, 0.74], [0.863, 4.603, 1.775], [1.901, 3.082, 1.92], [-0.259, -1.096, -0.162], [-1.484, -0.676, -2.948], [-1.982, -4.302, -3.114], [-0.361, -3.199, -0.447]]}

Bonds of each atom but hydrogen, with their lengths:
C1: C2 1.332, H12 1.079, H13 1.083
C2: C1 1.332, C3 1.490, H14 1.084
C3: C2 1.490, C4 1.503, S6 1.837, H15 1.092
C4: C3 1.503, C5 1.331, H16 1.084
C5: C4 1.331, H17 1.080, H18 1.081
S6: C3 1.837, C7 1.742
C7: S6 1.742, C8 1.341, H19 1.088
C8: C7 1.341, B9 1.552, H20 1.085
B9: C8 1.552, O10 1.363, O11 1.370
O10: B9 1.363, H21 0.959
O11: B9 1.370, H22 0.957

Double bonds: C1=C2, C4=C5, C7=C8

COC/C=C\[C@@H](C=O)C1CC1:

{"atoms": ["C", "O", "C", "C", "C", "C", "C", "O", "C", "C", "C", "H", "H", "H", "H", "H", "H", "H", "H", "H", "H", "H", "H", "H", "H"],
 "positions": [[-3.172, 0.341, 1.107], [-2.412, -0.247, 0.073], [-1.685, -1.378, 0.524], [-0.553, -1.037, 1.46], [0.464, -0.237, 1.127], [0.637, 0.449, -0.202], [0.15, 1.88, -0.044], [0.87, 2.846, -0.069], [2.061, 0.392, -0.682], [2.334, 0.393, -2.156], [2.549, -0.861, -1.35], [-3.885, -0.376, 1.523], [-2.533, 0.712, 1.913], [-3.716, 1.174, 0.67], [-1.299, -1.852, -0.378], [-2.368, -2.085, 1.006], [-0.57, -1.472, 2.452], [1.236, -0.032, 1.861], [-0.029, -0.021, -0.932], [-0.935, 1.978, 0.129], [2.768, 0.927, -0.064], [3.203, 0.928, -2.508], [1.482, 0.421, -2.82], [3.564, -1.177, -1.163], [1.84, -1.666, -1.476]]}

Bonds of each atom but hydrogen, with their lengths:
C1: O2 1.412, H12 1.093, H13 1.093, H14 1.087
O2: C1 1.412, C3 1.418
C3: O2 1.418, C4 1.508, H15 1.090, H16 1.095
C4: C3 1.508, C5 1.336, H17 1.083
C5: C4 1.336, C6 1.506, H18 1.085
C6: C5 1.506, C7 1.520, C9 1.504, H19 1.094
C7: C6 1.520, O8 1.205, H20 1.103
O8: C7 1.205
C9: C6 1.504, C10 1.499, C11 1.501, H21 1.081
C10: C9 1.499, C11 1.506, H22 1.079, H23 1.081
C11: C9 1.501, C10 1.506, H24 1.079, H25 1.080

Double bonds: C4=C5, C7=O8

C#CCNC(=S)N[N+](=O)[O-]:

{"atoms": ["C", "C", "C", "N", "C", "S", "N", "N", "O", "O", "H", "H", "H", "H", "H"],
 "positions": [[3.444, 0.048, 0.683], [2.506, -0.074, -0.061], [1.359, -0.218, -0.95], [0.132, -0.046, -0.189], [-1.054, -0.136, -0.778], [-1.317, -0.444, -2.381], [-2.191, 0.038, 0.017], [-2.294, 0.332, 1.356], [-3.428, 0.456, 1.767], [-1.267, 0.441, 2.012], [4.274, 0.158, 1.337], [1.395, 0.52, -1.751], [1.357, -1.2, -1.423], [0.171, 0.147, 0.801], [-3.089, -0.021, -0.439]]}

Bonds of each atom but hydrogen, with their lengths:
C1: C2 1.203, H11 1.062
C2: C1 1.203, C3 1.458
C3: C2 1.458, N4 1.454, H12 1.090, H13 1.090
N4: C3 1.454, C5 1.327, H14 1.009
C5: N4 1.327, S6 1.653, N7 1.398
S6: C5 1.653
N7: C5 1.398, N8 1.375, H15 1.009
N8: N7 1.375, O9 1.213, O10 1.223
O9: N8 1.213
O10: N8 1.223

Double bonds: C5=S6, N8=O9
Triple bond: C1#C2